## Bonds broken and formed, computed (isolated molecules, 298.15 K, bond dissociation enthalpies in kJ/mol, ±2 kJ/mol)

CS(=O)CC(=O)C(O)C(N)=O + Br → CS(=O)CC(=O)Br + NC(=O)CO; broken C-C in CS(=O)CC(=O)C(O)C(N)=O 311.3, Br-H in Br 364.7; formed C-Br in CS(=O)CC(=O)Br 283.1, C-H in NC(=O)CO 355.3; ΔH 676.0 - 638.4 = 37.6 kJ/mol

CSC(O)C(C)=O + [H][H] → CC(=O)C(O)S + C; broken S-C in CSC(O)C(C)=O 316.1, H-H in [H][H] 435.4; formed S-H in CC(=O)C(O)S 367.9, C-H in C 438.0; ΔH 751.5 - 805.9 = -54.4 kJ/mol

Cc1ccc(CC(=O)C(O)C(=O)O)cc1 + CCl → CCC(=O)C(O)C(=O)O + Cc1ccc(Cl)cc1; broken C-C in Cc1ccc(CC(=O)C(O)C(=O)O)cc1 409.7, C-Cl in CCl 349.7; formed C-C in CCC(=O)C(O)C(=O)O 352.3, C-Cl in Cc1ccc(Cl)cc1 406.8; ΔH 759.4 - 759.1 = 0.3 kJ/mol

N#CC(O)C(=O)CCF + ClCl → Cl + N#CC(O)C(=O)CC(F)Cl; broken H-C in N#CC(O)C(=O)CCF 418.4, Cl-Cl in ClCl 242.0; formed H-Cl in Cl 431.1, C-Cl in N#CC(O)C(=O)CC(F)Cl 352.5; ΔH 660.4 - 783.6 = -123.2 kJ/mol